Calculated positions (Å), a relaxed molecule. Atoms in no particular order

{"atoms": ["C", "H", "C", "H", "H", "H", "N", "H", "C", "H", "C", "C", "H", "C", "S", "H", "H", "C", "H", "H", "H", "C", "S", "C", "H", "H", "H", "C"],
 "positions": [[-1.077, 2.703, -0.31], [-0.703, -1.486, -2.588], [-0.26, -2.113, -0.584], [-1.016, 3.755, -0.583], [1.664, -1.221, -3.236], [3.459, -1.667, -1.589], [-0.047, 2.408, 0.668], [0.499, -2.689, 1.336], [1.413, -1.542, -2.235], [-2.32, -2.597, -0.967], [-0.215, 3.196, 1.874], [-1.693, -2.195, -0.169], [2.872, -2.415, 0.695], [0.756, -2.373, 0.333], [-2.422, -0.55, 0.161], [-0.921, 2.096, -1.199], [0.941, 0.863, 1.616], [0.083, -1.699, -1.874], [0.322, 0.481, -0.007], [-2.086, 2.5, 0.072], [-1.169, 2.992, 2.377], [2.423, -1.794, -1.309], [-1.309, 0.12, 1.726], [2.092, -2.214, -0.027], [0.597, 2.981, 2.567], [-1.819, -2.81, 0.719], [-0.181, 4.253, 1.616], [0.118, 1.015, 0.919]]}

Bonds of each atom but hydrogen, with their lengths:
C1: H4 1.089, N7 1.451, H16 1.088, H20 1.098
C3: C12 1.494, C14 1.393, C18 1.398
N7: C1 1.451, C11 1.450, C28 1.425
C9: H5 1.081, C18 1.387, C22 1.393
C11: N7 1.450, H21 1.098, H25 1.089, H27 1.089
C12: C3 1.494, H10 1.092, S15 1.829, H26 1.087
C14: C3 1.393, H8 1.083, C24 1.393
S15: C12 1.829, S23 2.034
C18: H2 1.083, C3 1.398, C9 1.387
C22: H6 1.081, C9 1.393, C24 1.389
S23: S15 2.034, C28 1.868
C24: H13 1.082, C14 1.393, C22 1.389
C28: N7 1.425, H17 1.089, H19 1.088, S23 1.868

Aromatic bonds: C3:C14, C3:C18, C9:C18, C9:C22, C14:C24, C22:C24

SMILES: CN(C)CSSCc1ccccc1

Atoms in the order of the SMILES: C1, N7, C11, C28, S23, S15, C12, C3, C18, C9, C22, C24, C14